## Electron affinities of radicals (computed, isolated molecules, 298.15 K, from a machine-learned potential, ±0.5 kcal/mol)

radical: anion | electron affinity (kcal/mol)
[NH]C(=O)Cc1cccc(F)c1: [NH-]C(=O)Cc1cccc(F)c1 | 72.1
NC(=O)[CH]c1cccc(F)c1: NC(=O)[CH-]c1cccc(F)c1 | 45.4